# Calculated bonds broken and formed (isolated molecules, 298.15 K, bond dissociation enthalpies in kJ/mol, machine-learned potential, ±2 kJ/mol)

ClCCC(Cl)C1CC1 + S → SCCC(Cl)C1CC1 + Cl; broken C-Cl in ClCCC(Cl)C1CC1 358.3, S-H in S 380.5; formed C-S in SCCC(Cl)C1CC1 312.5, Cl-H in Cl 431.1; ΔH 738.8 - 743.6 = -4.8 kJ/mol

ClCCCCl + F → FCCCCl + Cl; broken C-Cl in ClCCCCl 357.6, F-H in F 570.3; formed C-F in FCCCCl 474.8, Cl-H in Cl 431.1; ΔH 927.9 - 905.9 = 22.0 kJ/mol

ClCCc1cccs1 + F → FC(Cl)Cc1cccs1 + [H][H]; broken C-H in ClCCc1cccs1 409.8, F-H in F 570.3; formed C-F in FC(Cl)Cc1cccs1 467.9, H-H in [H][H] 435.4; ΔH 980.1 - 903.3 = 76.8 kJ/mol

Clc1ccc(CC(Cl)C2CC2)cc1 + CCl → C + Clc1ccc(CC(Cl)C2CC2)cc1Cl; broken H-C in Clc1ccc(CC(Cl)C2CC2)cc1 478.5, C-Cl in CCl 349.7; formed H-C in C 438.0, C-Cl in Clc1ccc(CC(Cl)C2CC2)cc1Cl 404.0; ΔH 828.2 - 842.0 = -13.8 kJ/mol